Calculated conformers of c1[nH]cc2c(S[C@@H]3CN[C@@H]4NCC[C@H]4C3)nnnc12 (isolated molecules, atoms numbered as in the SMILES, hydrogens last, from a machine-learned potential, ±0.1 kcal/mol):

conformer  shape                                                                                              energy above the lowest (kcal/mol)
1          C4-C5-S6-C7 -180°; C5-S6-C7-C8 -80°; S6 on C7 axial; N11 on C10 equatorial; C13 on C14 equatorial  0.00
2          C4-C5-S6-C7 179°; C5-S6-C7-C8 -155°; S6 on C7 axial; N11 on C10 equatorial; C13 on C14 equatorial  1.73
3          C4-C5-S6-C7 179°; C5-S6-C7-C8 -78°; S6 on C7 axial; N11 on C10 equatorial; C13 on C14 equatorial   2.99